Computed isomers (isolated molecules, 298.15 K)

C10H7F4NO (±0.011 eV):

{"isomer": "O=C(CF)/N=C/c1ccc(C(F)(F)F)cc1", "relative_enthalpy_ev": 0.000}
{"isomer": "O=C(CF)/N=C\\c1ccc(C(F)(F)F)cc1", "relative_enthalpy_ev": 0.120}

C6H5NO (±0.016 eV):

{"isomer": "C=C/C=C/C(=O)C#N", "relative_enthalpy_ev": 0.000}
{"isomer": "CC#Cc1cnco1", "relative_enthalpy_ev": 0.422}
{"isomer": "N#CCC#CCC=O", "relative_enthalpy_ev": 0.806}
{"isomer": "C#Cc1cocc1N", "relative_enthalpy_ev": 0.829}
{"isomer": "CC#Cc1ccon1", "relative_enthalpy_ev": 1.483}

C5H6ClNO2 (±0.008 eV):

{"isomer": "O=C1N[C@@H](Cl)[C@@H]1[C@H]1CO1", "relative_enthalpy_ev": 0.000}
{"isomer": "O=C1N[C@@H](Cl)[C@@H]1[C@@H]1CO1", "relative_enthalpy_ev": 0.030}
{"isomer": "O=C1N[C@@H](Cl)[C@H]1[C@@H]1CO1", "relative_enthalpy_ev": 0.066}
{"isomer": "O=C1N[C@@H](Cl)[C@H]1[C@H]1CO1", "relative_enthalpy_ev": 0.078}

C5H8O2 (±0.014 eV):

{"isomer": "O=C1CCC[C@@H]1O", "relative_enthalpy_ev": 0.000}
{"isomer": "CCC(=O)/C=C\\O", "relative_enthalpy_ev": 0.060}
{"isomer": "CC(=O)CCC=O", "relative_enthalpy_ev": 0.106}
{"isomer": "C=C(O)CC(C)=O", "relative_enthalpy_ev": 0.361}
{"isomer": "CC(C)C(=O)C=O", "relative_enthalpy_ev": 0.392}
{"isomer": "CC(=O)OC1CC1", "relative_enthalpy_ev": 0.576}
{"isomer": "O=C[C@@H]1CCCO1", "relative_enthalpy_ev": 0.661}
{"isomer": "OC[C@@H]1C=COC1", "relative_enthalpy_ev": 0.996}
{"isomer": "OC[C@@H]1C=C(O)C1", "relative_enthalpy_ev": 1.504}
{"isomer": "COC1(C=O)CC1", "relative_enthalpy_ev": 1.588}
{"isomer": "OC/C=C/[C@@H]1CO1", "relative_enthalpy_ev": 1.967}
{"isomer": "C#C[C@@H](O)COC", "relative_enthalpy_ev": 2.462}

C8H19N3O2S (±0.01 eV):

{"isomer": "N[C@@H]([C@H]1CCCCCCN1)S(N)(=O)=O", "relative_enthalpy_ev": 0.000}
{"isomer": "N[C@@H]([C@@H]1CCCCCCN1)S(N)(=O)=O", "relative_enthalpy_ev": 0.020}

C17H22ClNO4 (±0.014 eV):

{"isomer": "COC(=O)N(O)[C@]1(CC(=O)c2ccccc2Cl)C[C@H](C(C)C)C1", "relative_enthalpy_ev": 0.000}
{"isomer": "COC(=O)N(O)[C@]1(CC(=O)c2ccccc2Cl)C[C@@H](C(C)C)C1", "relative_enthalpy_ev": 0.053}

C10H14N4O2S (±0.03 eV):

{"isomer": "CC(=O)Nc1scc2c1CCN[C@@H]2N/C=N\\O", "relative_enthalpy_ev": 0.000}
{"isomer": "O=C(Nc1nccs1)/C(=N/O)N1CCCCC1", "relative_enthalpy_ev": 0.005}
{"isomer": "O=C(NC1CCCCC1)[C@@H]1Nc2nonc2S1", "relative_enthalpy_ev": 0.802}
{"isomer": "O=[N+]([O-])[C@@H]1CCC[C@H](CSc2cncnn2)C1", "relative_enthalpy_ev": 2.247}

C9H16N2O2 (±0.01 eV):

{"isomer": "CC(=O)NC/C=C\\C(=O)CN(C)C", "relative_enthalpy_ev": 0.000}
{"isomer": "CC(=O)NC/C=C/C(=O)CN(C)C", "relative_enthalpy_ev": 0.032}